Bonds broken and formed (calculated, isolated molecules, 298.15 K, bond dissociation enthalpies in kJ/mol, ±2 kJ/mol)

NC=Cc1ccc(F)cc1 + C -> Cc1ccc(F)cc1 + C=CN; broken C-C in NC=Cc1ccc(F)cc1 496.8, C-H in C 438.0; formed C-C in Cc1ccc(F)cc1 434.4, C-H in C=CN 472.2; ΔH 934.8 - 906.6 = 28.2 kJ/mol

COCC(=O)CC(=O)OC + OO -> COC(=O)CC(=O)CO + COO; broken C-O in COCC(=O)CC(=O)OC 332.2, O-O in OO 209.5; formed C-O in COC(=O)CC(=O)CO 375.4, O-O in COO 184.3; ΔH 541.7 - 559.7 = -18.0 kJ/mol